## Enthalpies of isomers (computed, isolated molecules, 298.15 K)

### C7H10N2O3 (±0.9 kJ/mol)

isomer,relative enthalpy (kJ/mol)
C=CCCC(=O)O/N=C\C(N)=O,13.9
C=CCCC(=O)O/N=C/C(N)=O,0.0

### C14H12N2O (±1.1 kJ/mol)

isomer,relative enthalpy (kJ/mol)
NC(=O)/C=C\c1cccc(-c2ccncc2)c1,15.4
NC(=O)/C=C/c1cccc(-c2ccncc2)c1,0.0

### C8H14O3S (±0.9 kJ/mol)

isomer,relative enthalpy (kJ/mol)
CO[C@@]12CC[C@@]1(S(C)(=O)=O)CC2,213.3
CO[C@@]12CC[C@]1(S(C)(=O)=O)CC2,0.0

### C7H10O3 (±1.9 kJ/mol)

isomer,relative enthalpy (kJ/mol)
COCC#CCC(=O)OC,205.3
CC(=O)OCC#CCCO,138.4
CCC(=O)C(=O)C[C@H]1CO1,135.0
CCCC(=O)C(=O)CC=O,45.6
CC(=O)CCC(=O)C(C)=O,0.0

### C10H18F2N2O3 (±1.1 kJ/mol)

isomer,relative enthalpy (kJ/mol)
C[C@@]1(C(F)F)[C@@H](COC(=O)O)NCCC[C@H]1N,15.2
C[C@]1(C(F)F)[C@@H](COC(=O)O)NCCC[C@H]1N,2.5
C[C@]1(C(F)F)[C@H](N)CCCN[C@H]1COC(=O)O,0.9
C[C@]1(C(F)F)[C@@H](N)CCCN[C@@H]1COC(=O)O,0.0

### C19H30F2N2S (±1.4 kJ/mol)

isomer,relative enthalpy (kJ/mol)
FC(F)[C@H]1CC[C@]2(SC3CCCCC3)[C@H](/N=N/C3CCCC3)C[C@@H]12,101.6
FC(F)[C@H]1CC[C@@]2(SC3CCCCC3)[C@H](/N=N/C3CCCC3)C[C@@H]12,0.0